Reaction energies (computed, isolated molecules, 298.15 K, ±2 kJ/mol):

| reaction | type | ΔH (kJ/mol) |
| --- | --- | --- |
| C=CC(O)Cl + bromine (BrBr) -> OC(Cl)C(Br)CBr | addition of bromine to the C=C bond | -124.5 |
| C=CC(O)Cl + 1,3-butadiene (C=CC=C) -> OC(Cl)C1CC=CCC1 | Diels-Alder reaction with 1,3-butadiene | -174.2 |
| C=CC(O)F + water (O) -> OCCC(O)F | addition of water to the C=C bond | -54.4 |
| C=CC(O)F + 1,3-butadiene (C=CC=C) -> OC(F)C1CC=CCC1 | Diels-Alder reaction with 1,3-butadiene | -173.9 |